Deprotonation enthalpies, calculated (gas phase, 298.15 K, ±0.02 eV)

**COC1CCN(C(=O)O)CC1**

ion formed	atom	deprotonation enthalpy (eV)
COC1CCN(C(=O)[O-])CC1	O	14.900

**COC1CCN(CO)CC1**

ion formed	atom	deprotonation enthalpy (eV)
COC1CCN(C[O-])CC1	O	15.981

**COC1CCN(O)CC1**

ion formed	atom	deprotonation enthalpy (eV)
COC1CCN([O-])CC1	O	16.175

**COC1CCN(OC(C)=O)CC1**

ion formed	atom	deprotonation enthalpy (eV)
[CH2-]C(=O)ON1CCC(OC)CC1	C	16.030

**COC1CCNCC1**

ion formed	atom	deprotonation enthalpy (eV)
COC1CC[N-]CC1	N	16.799